Conformers (calculated, isolated molecules, atoms numbered as in the SMILES, hydrogens last, machine-learned potential, ±0.4 kJ/mol)

CC#CCC(=O)O[C@H](C)C[S@](C)=O:

conformer,shape,energy above the lowest (kJ/mol)
1,C3-C4-C5-O6 -113°; C4-C5-O7-C8 -178°; C5-O7-C8-C9 -162°; O7-C8-C10-S11 -157°; C8-C10-S11-C12 75°,0.0
2,C3-C4-C5-O6 -3°; C4-C5-O7-C8 178°; C5-O7-C8-C9 -161°; O7-C8-C10-S11 -156°; C8-C10-S11-C12 74°,0.3
3,C3-C4-C5-O6 -124°; C4-C5-O7-C8 180°; C5-O7-C8-C9 -82°; O7-C8-C10-S11 -92°; C8-C10-S11-C12 57°,1.1
4,C3-C4-C5-O6 -109°; C4-C5-O7-C8 -178°; C5-O7-C8-C9 -80°; O7-C8-C10-S11 -90°; C8-C10-S11-C12 61°,1.2
5,C3-C4-C5-O6 -114°; C4-C5-O7-C8 -174°; C5-O7-C8-C9 -161°; O7-C8-C10-S11 58°; C8-C10-S11-C12 -172°,1.8

OCC[C@H]1C[C@H]1/C=C/Cc1ccccc1:

conformer,shape,energy above the lowest (kJ/mol)
1,H16-O1-C2-C3 -46°; O1-C2-C3-C4 74°; C2-C3-C4-C5 -156°; C5-C6-C7-C8 -151°; C7-C8-C9-C10 -119°,0.0
2,H16-O1-C2-C3 174°; O1-C2-C3-C4 -65°; C2-C3-C4-C5 -153°; C5-C6-C7-C8 -152°; C7-C8-C9-C10 116°,2.6
3,H16-O1-C2-C3 177°; O1-C2-C3-C4 -63°; C2-C3-C4-C5 -153°; C5-C6-C7-C8 -9°; C7-C8-C9-C10 -112°,2.7
4,H16-O1-C2-C3 -79°; O1-C2-C3-C4 174°; C2-C3-C4-C5 -153°; C5-C6-C7-C8 -28°; C7-C8-C9-C10 -22°,3.8

OCC[C@H]1C[C@H]1/C=C\Cc1ccccc1:

conformer,shape,energy above the lowest (kJ/mol)
1,H16-O1-C2-C3 144°; O1-C2-C3-C4 -64°; C2-C3-C4-C5 -151°; C5-C6-C7-C8 -168°; C7-C8-C9-C10 -80°,0.0
2,H16-O1-C2-C3 -66°; O1-C2-C3-C4 -57°; C2-C3-C4-C5 -150°; C5-C6-C7-C8 -163°; C7-C8-C9-C10 -99°,3.7
3,H16-O1-C2-C3 -176°; O1-C2-C3-C4 172°; C2-C3-C4-C5 -159°; C5-C6-C7-C8 172°; C7-C8-C9-C10 -130°,8.5
4,H16-O1-C2-C3 -65°; O1-C2-C3-C4 -177°; C2-C3-C4-C5 -152°; C5-C6-C7-C8 -161°; C7-C8-C9-C10 110°,9.3

OCC[C@H]1C[C@@H]1/C=C/Cc1ccccc1:

conformer,shape,energy above the lowest (kJ/mol)
1,H16-O1-C2-C3 -62°; O1-C2-C3-C4 -178°; C2-C3-C4-C5 83°; C5-C6-C7-C8 146°; C7-C8-C9-C10 0°,0.0
2,H16-O1-C2-C3 -69°; O1-C2-C3-C4 61°; C2-C3-C4-C5 78°; C5-C6-C7-C8 147°; C7-C8-C9-C10 -118°,0.2
3,H16-O1-C2-C3 176°; O1-C2-C3-C4 -64°; C2-C3-C4-C5 -154°; C5-C6-C7-C8 18°; C7-C8-C9-C10 0°,3.9
4,H16-O1-C2-C3 -178°; O1-C2-C3-C4 -180°; C2-C3-C4-C5 -152°; C5-C6-C7-C8 -94°; C7-C8-C9-C10 -118°,4.4
5,H16-O1-C2-C3 -177°; O1-C2-C3-C4 63°; C2-C3-C4-C5 84°; C5-C6-C7-C8 -28°; C7-C8-C9-C10 -1°,6.9

C=CCc1cccc(/C=C\C)c1:

conformer,shape,energy above the lowest (kJ/mol)
1,C1-C2-C3-C4 -119°; C2-C3-C4-C5 -115°; C7-C8-C9-C10 144°,0.0
2,C1-C2-C3-C4 -1°; C2-C3-C4-C5 -86°; C7-C8-C9-C10 -142°,0.6
3,C1-C2-C3-C4 -120°; C2-C3-C4-C5 -107°; C7-C8-C9-C10 -144°,1.2
4,C1-C2-C3-C4 -120°; C2-C3-C4-C5 68°; C7-C8-C9-C10 -143°,1.2
5,C1-C2-C3-C4 -119°; C2-C3-C4-C5 -129°; C7-C8-C9-C10 -42°,1.2

CN(C)c1ccc(O)nc1:

conformer,shape,energy above the lowest (kJ/mol)
1,C1-N2-C4-C5 -24°; C6-C7-O8-H19 179°,0.0
2,C1-N2-C4-C5 -164°; C6-C7-O8-H19 -1°,20.4